Bond dissociation enthalpies of COCNC(=O)C(CCN)c1ccccc1, computed (gas phase, 298.15 K, from a machine-learned potential, ±3 kJ/mol):

bond	radicals formed	bond dissociation enthalpy (kJ/mol)
C-H	COCNC(=O)C(CCN)c1[c]cccc1 + hydrogen atom ([H])	474.8
C-H	COCNC(=O)C(CCN)c1cc[c]cc1 + hydrogen atom ([H])	472.3
C-H	COCNC(=O)C(CCN)c1c[c]ccc1 + hydrogen atom ([H])	470.7
N-H	COC[N]C(=O)C(CCN)c1ccccc1 + hydrogen atom ([H])	456.6
N-H	COCNC(=O)C(CC[NH])c1ccccc1 + hydrogen atom ([H])	421.0
C-H	COCNC(=O)C([CH]CN)c1ccccc1 + hydrogen atom ([H])	419.1
C-N	COC[NH] + NCCC([C]=O)c1ccccc1	413.5
C-N	[CH2]OC + [NH]C(=O)C(CCN)c1ccccc1	407.1
C-H	[CH2]OCNC(=O)C(CCN)c1ccccc1 + hydrogen atom ([H])	406.7
C-C	COCNC(=O)[CH]CCN + phenyl radical ([c]1ccccc1)	405.8
C-H	CO[CH]NC(=O)C(CCN)c1ccccc1 + hydrogen atom ([H])	398.4
C-H	COCNC(=O)C(C[CH]N)c1ccccc1 + hydrogen atom ([H])	380.7
C-H	COCNC(=O)[C](CCN)c1ccccc1 + hydrogen atom ([H])	370.3
C-N	[CH2]CC(C(=O)NCOC)c1ccccc1 + amino radical ([NH2])	364.3
C-O	methyl radical ([CH3]) + NCCC(C(=O)NC[O])c1ccccc1	356.4
C-C	[CH2]C(C(=O)NCOC)c1ccccc1 + [CH2]N	355.5
C-O	methoxy radical (C[O]) + [CH2]NC(=O)C(CCN)c1ccccc1	348.5
C-C	COCN[C]=O + NCC[CH]c1ccccc1	322.8
C-C	COCNC(=O)[CH]c1ccccc1 + [CH2]CN	320.5